Calculated geometry of CS/N=C\C=C/OC(C)=O, C6H9NO2S (gas phase, Å, at the energy minimum):

Rotational constants (GHz): 5.015, 0.352, 0.330

19
C6H9NO2S
C -0.885 -2.569 -3.941
S -0.725 -0.984 -3.124
N -0.338 -1.572 -1.591
C -0.126 -0.743 -0.629
C -0.182 0.706 -0.695
C 0.046 1.507 0.352
O 0.358 0.970 1.576
C 0.575 1.851 2.603
C 0.901 1.102 3.856
O 0.503 3.039 2.478
H -1.134 -2.357 -4.979
H 0.054 -3.111 -3.894
H -1.682 -3.148 -3.485
H 0.118 -1.192 0.327
H -0.422 1.184 -1.634
H 0.005 2.584 0.319
H 1.779 0.481 3.691
H 1.082 1.807 4.659
H 0.073 0.444 4.111